# Calculated electron affinities of radicals (isolated molecules, 298.15 K, from a machine-learned potential, ±0.5 kcal/mol)

radical                   anion                      electron affinity (kcal/mol)
CC([O])C(O)S              CC([O-])C(O)S              66.1
CC(O)C(O)[S]              CC(O)C(O)[S-]              65.9
[O]c1nc(Cc2ccccc2)c[nH]1  [O-]c1nc(Cc2ccccc2)c[nH]1  48.7
OC1=NC(Cc2ccccc2)=C[N]1   Oc1nc(Cc2ccccc2)c[n-]1     54.3